**Bond dissociation enthalpies, calculated (isolated molecules, 298.15 K, from a machine-learned potential, ±2 kJ/mol)**

N#CCC(O)S

bond: radicals formed, bond dissociation enthalpy (kJ/mol)
C-C: [C]#N + [CH2]C(O)S, 499.4
O-H: N#CCC([O])S + [H], 439.4
C-H: N#C[CH]C(O)S + [H], 394.0
C-H: N#CC[C](O)S + [H], 388.1
C-O: N#CC[CH]S + [OH], 381.3
S-H: N#CCC(O)[S] + [H], 373.4
C-C: [CH2]C#N + O[CH]S, 321.4
C-S: N#CC[CH]O + [SH], 303.8

CCCCc1cccc(C(C)(C)C)c1

C-H: CCCCc1[c]ccc(C(C)(C)C)c1 + [H], 472.2
C-H: CCCCc1c[c]cc(C(C)(C)C)c1 + [H], 469.4
C-H: CCCCc1cc[c]c(C(C)(C)C)c1 + [H], 466.2
C-H: CCCCc1[c]c(C(C)(C)C)ccc1 + [H], 464.6
C-C: [CH2]CCC + CC(C)(C)c1c[c]ccc1, 428.8
C-H: [CH2]C(C)(C)c1cccc(CCCC)c1 + [H], 426.4
C-H: [CH2]CCCc1cccc(C(C)(C)C)c1 + [H], 424.0
C-H: CC[CH]Cc1cccc(C(C)(C)C)c1 + [H], 414.8
C-H: C[CH]CCc1cccc(C(C)(C)C)c1 + [H], 411.3
C-C: CCCCc1c[c]ccc1 + C[C](C)C, 410.4
C-C: [CH3] + [CH2]CCc1cccc(C(C)(C)C)c1, 374.3
C-C: [CH2]C + [CH2]Cc1cccc(C(C)(C)C)c1, 372.5
C-H: CCC[CH]c1cccc(C(C)(C)C)c1 + [H], 368.9
C-C: [CH2]CC + [CH2]c1cccc(C(C)(C)C)c1, 322.6
C-C: CCCCc1cccc([C](C)C)c1 + [CH3], 317.7

CPc1cccs1

C-H: CPc1cc[c]s1 + [H], 488.2
C-H: CPc1c[c]cs1 + [H], 482.9
C-H: CPc1[c]ccs1 + [H], 482.7
C-H: [CH2]Pc1cccs1 + [H], 409.1
C-P: C[PH] + [c]1cccs1, 384.1
P-H: C[P]c1cccs1 + [H], 314.9
C-P: [CH3] + [PH]c1cccs1, 283.0

Fc1nnnn1C(F)F

C-F: [F] + FC(F)n1[c]nnn1, 537.8
C-F: F[CH]n1nnnc1F + [F], 495.7
C-H: F[C](F)n1nnnc1F + [H], 447.0
C-N: FC1=NN=N[N]1 + F[CH]F, 389.5

C=CC=C(C=O)C1CO1

C-C: [CH]=C + [CH]=C(C=O)C1CO1, 491.9
C-H: [CH]=CC=C(C=O)C1CO1 + [H], 471.1
C-C: C=CC=[C]C=O + [CH]1CO1, 456.8
C-H: C=CC=C(C=O)C1[CH]O1 + [H], 436.7
C-H: C=C[C]=C(C=O)C1CO1 + [H], 430.6
C-H: C=[C]C=C(C=O)C1CO1 + [H], 404.0
C-C: C=CC=[C]C1CO1 + [CH]=O, 402.7
C-H: C=CC=C([C]=O)C1CO1 + [H], 377.0
C-H: C=CC=C(C=O)[C]1CO1 + [H], 365.5

CS(=O)(=O)C1CCCC1=O

C-H: [CH2]S(=O)(=O)C1CCCC1=O + [H], 437.6
C-H: CS(=O)(=O)C1C[CH]CC1=O + [H], 413.2
C-H: CS(=O)(=O)C1[CH]CCC1=O + [H], 407.8
C-H: CS(=O)(=O)[C]1CCCC1=O + [H], 393.2
C-H: CS(=O)(=O)C1CC[CH]C1=O + [H], 378.8
C-S: [CH3] + O=C1CCCC1[S](=O)=O, 309.1
C-S: C[S](=O)=O + O=C1[CH]CCC1, 266.8

[N-]=[N+]=CC(=O)CCN

C-H: [N-]=[N+]=[C]C(=O)CCN + [H], 437.1
N-H: [N-]=[N+]=CC(=O)CC[NH] + [H], 424.1
C-H: [N-]=[N+]=CC(=O)[CH]CN + [H], 394.7
C-H: [N-]=[N+]=CC(=O)C[CH]N + [H], 385.7
C-C: [CH]=[N+]=[N-] + NCC[C]=O, 370.6
C-N: [CH2]CC(=O)C=[N+]=[N-] + [NH2], 360.2
C-C: [N-]=[N+]=C[C]=O + [CH2]CN, 353.6
C-C: [CH2]C(=O)C=[N+]=[N-] + [CH2]N, 326.1

FCN1CCCC(S)C1

C-F: [F] + [CH2]N1CCCC(S)C1, 465.2
C-H: FCN1CC[CH]C(S)C1 + [H], 420.7
C-H: FCN1C[CH]CC(S)C1 + [H], 420.5
C-H: F[CH]N1CCCC(S)C1 + [H], 412.8
C-H: FCN1CCC[C](S)C1 + [H], 397.6
C-H: FCN1[CH]CCC(S)C1 + [H], 393.4
C-H: FCN1[CH]C(S)CCC1 + [H], 388.3
C-N: [CH2]F + SC1CCC[N]C1, 376.6
S-H: FCN1CCCC([S])C1 + [H], 367.7
C-S: FCN1C[CH]CCC1 + [SH], 319.0